**Electron affinities of radicals (computed, gas phase, 298.15 K, ±0.5 kcal/mol)**

{"radical": "C=CC(=C)[CH]C#N", "anion": "C=CC(=C)[CH-]C#N", "electron_affinity_kcal_per_mol": 42.9}
{"radical": "C=CC(=C)[CH]C(C)=O", "anion": "C=CC(=C)[CH-]C(C)=O", "electron_affinity_kcal_per_mol": 42.3}
{"radical": "[CH2]C(=O)CC(=C)C=C", "anion": "C=CC(=C)CC([CH2-])=O", "electron_affinity_kcal_per_mol": 44.1}
{"radical": "C=CC(=C)C[O]", "anion": "C=CC(=C)C[O-]", "electron_affinity_kcal_per_mol": 46.8}
{"radical": "C=CC(=C)[NH]", "anion": "C=CC(=C)[NH-]", "electron_affinity_kcal_per_mol": 32.5}
{"radical": "C=CC(=C)[N]C(C)=O", "anion": "C=CC(=C)[N-]C(C)=O", "electron_affinity_kcal_per_mol": 58.9}
{"radical": "[CH2]C(=O)NC(=C)C=C", "anion": "C=CC(=C)NC([CH2-])=O", "electron_affinity_kcal_per_mol": 41.4}